Calculated positions (Å), relaxed molecules. Atoms in the order of the SMILES, hydrogens last

# C/C(=C/c1cccs1)[N+](=O)[O-]

| atom | x (Å) | y (Å) | z (Å) |
| --- | --- | --- | --- |
| C1 | -1.417 | 2.684 | -0.171 |
| C2 | -0.602 | 1.447 | -0.028 |
| C3 | -0.905 | 0.218 | -0.449 |
| C4 | -0.134 | -1.004 | -0.304 |
| C5 | 0.958 | -1.312 | 0.476 |
| C6 | 1.400 | -2.646 | 0.298 |
| C7 | 0.643 | -3.337 | -0.607 |
| S8 | -0.607 | -2.370 | -1.246 |
| N9 | 0.667 | 1.683 | 0.675 |
| O10 | 0.634 | 1.679 | 1.898 |
| O11 | 1.658 | 1.893 | -0.007 |
| H12 | -2.328 | 2.461 | -0.721 |
| H13 | -1.683 | 3.083 | 0.808 |
| H14 | -0.858 | 3.449 | -0.710 |
| H15 | -1.849 | 0.128 | -0.973 |
| H16 | 1.421 | -0.625 | 1.167 |
| H17 | 2.239 | -3.075 | 0.822 |
| H18 | 0.758 | -4.358 | -0.928 |

Bonds of each atom but hydrogen, with their lengths:
C1: C2 1.488, H12 1.087, H13 1.090, H14 1.090
C2: C1 1.488, C3 1.334, N9 1.470
C3: C2 1.334, C4 1.452, H15 1.083
C4: C3 1.452, C5 1.377, S8 1.725
C5: C4 1.377, C6 1.417, H16 1.079
C6: C5 1.417, C7 1.367, H17 1.078
C7: C6 1.367, S8 1.705, H18 1.076
S8: C4 1.725, C7 1.705
N9: C2 1.470, O10 1.223, O11 1.221
O10: N9 1.223
O11: N9 1.221

Double bonds: C2=C3, N9=O10
Aromatic bonds: C4:C5, C4:S8, C5:C6, C6:C7, C7:S8

C2=C3 Z: N9 and C4 on the same side

# C=C(C)CC(=O)NCC#CC

| atom | x (Å) | y (Å) | z (Å) |
| --- | --- | --- | --- |
| C1 | 2.516 | 0.987 | -0.918 |
| C2 | 2.256 | -0.306 | -0.709 |
| C3 | 1.914 | -1.253 | -1.819 |
| C4 | 2.265 | -0.897 | 0.673 |
| C5 | 0.883 | -1.267 | 1.196 |
| O6 | 0.685 | -2.252 | 1.887 |
| N7 | -0.107 | -0.406 | 0.870 |
| C8 | -1.464 | -0.647 | 1.329 |
| C9 | -2.364 | 0.372 | 0.798 |
| C10 | -3.090 | 1.225 | 0.350 |
| C11 | -3.978 | 2.254 | -0.181 |
| H12 | 2.497 | 1.408 | -1.914 |
| H13 | 2.771 | 1.647 | -0.100 |
| H14 | 2.645 | -2.062 | -1.864 |
| H15 | 0.940 | -1.714 | -1.648 |
| H16 | 1.897 | -0.747 | -2.782 |
| H17 | 2.704 | -0.195 | 1.385 |
| H18 | 2.850 | -1.815 | 0.704 |
| H19 | 0.080 | 0.374 | 0.266 |
| H20 | -1.782 | -1.641 | 1.014 |
| H21 | -1.486 | -0.644 | 2.420 |
| H22 | -4.312 | 1.997 | -1.184 |
| H23 | -4.855 | 2.366 | 0.453 |
| H24 | -3.468 | 3.215 | -0.227 |

Bonds of each atom but hydrogen, with their lengths:
C1: C2 1.335, H12 1.081, H13 1.082
C2: C1 1.335, C3 1.499, C4 1.503
C3: C2 1.499, H14 1.091, H15 1.091, H16 1.088
C4: C2 1.503, C5 1.523, H17 1.092, H18 1.089
C5: C4 1.523, O6 1.219, N7 1.352
O6: C5 1.219
N7: C5 1.352, C8 1.453, H19 1.004
C8: N7 1.453, C9 1.460, H20 1.090, H21 1.091
C9: C8 1.460, C10 1.206
C10: C9 1.206, C11 1.459
C11: C10 1.459, H22 1.088, H23 1.088, H24 1.089

Double bonds: C1=C2, C5=O6
Triple bond: C9#C10

# CC(=O)OCC(=N)O

| atom | x (Å) | y (Å) | z (Å) |
| --- | --- | --- | --- |
| C1 | -1.267 | -1.192 | 2.054 |
| C2 | -0.354 | -1.285 | 0.870 |
| O3 | 0.176 | -2.281 | 0.458 |
| O4 | -0.190 | -0.072 | 0.293 |
| C5 | 0.663 | -0.069 | -0.845 |
| C6 | 0.721 | 1.334 | -1.375 |
| N7 | 0.140 | 2.370 | -0.949 |
| O8 | 1.530 | 1.378 | -2.451 |
| H9 | -1.364 | -2.170 | 2.510 |
| H10 | -0.865 | -0.479 | 2.771 |
| H11 | -2.242 | -0.828 | 1.735 |
| H12 | 0.282 | -0.741 | -1.612 |
| H13 | 1.663 | -0.406 | -0.575 |
| H14 | -0.424 | 2.144 | -0.136 |
| H15 | 1.530 | 2.297 | -2.748 |

Bonds of each atom but hydrogen, with their lengths:
C1: C2 1.498, H9 1.083, H10 1.088, H11 1.089
C2: C1 1.498, O3 1.201, O4 1.353
O3: C2 1.201
O4: C2 1.353, C5 1.422
C5: O4 1.422, C6 1.501, H12 1.089, H13 1.089
C6: C5 1.501, N7 1.262, O8 1.347
N7: C6 1.262, H14 1.015
O8: C6 1.347, H15 0.966

Double bonds: C2=O3, C6=N7

# CP(C)/N=C/C=C/[SiH3]

| atom | x (Å) | y (Å) | z (Å) |
| --- | --- | --- | --- |
| C1 | 1.967 | -2.649 | 1.151 |
| P2 | 2.250 | -0.857 | 0.933 |
| C3 | 2.663 | -0.839 | -0.856 |
| N4 | 0.614 | -0.364 | 1.001 |
| C5 | 0.083 | 0.441 | 0.165 |
| C6 | -1.293 | 0.898 | 0.328 |
| C7 | -1.886 | 1.737 | -0.540 |
| Si8 | -3.635 | 2.324 | -0.350 |
| H9 | 1.543 | -2.821 | 2.138 |
| H10 | 1.287 | -3.042 | 0.395 |
| H11 | 2.921 | -3.172 | 1.087 |
| H12 | 2.835 | 0.177 | -1.208 |
| H13 | 3.590 | -1.397 | -0.994 |
| H14 | 1.877 | -1.303 | -1.455 |
| H15 | 0.613 | 0.834 | -0.711 |
| H16 | -1.814 | 0.516 | 1.199 |
| H17 | -1.292 | 2.074 | -1.386 |
| H18 | -3.677 | 3.796 | -0.246 |
| H19 | -4.442 | 1.927 | -1.521 |
| H20 | -4.203 | 1.723 | 0.871 |

Bonds of each atom but hydrogen, with their lengths:
C1: P2 1.827, H9 1.088, H10 1.090, H11 1.090
P2: C1 1.827, C3 1.836, N4 1.710
C3: P2 1.836, H12 1.089, H13 1.091, H14 1.092
N4: P2 1.710, C5 1.276
C5: N4 1.276, C6 1.459, H15 1.097
C6: C5 1.459, C7 1.345, H16 1.084
C7: C6 1.345, Si8 1.855, H17 1.087
Si8: C7 1.855, H18 1.476, H19 1.477, H20 1.475

Double bonds: N4=C5, C6=C7

N4=C5 E: P2 and C6 on opposite sides
C6=C7 E: C5 and Si8 on opposite sides